Distorted molecules: computed positions (Å), relaxed positions (Å), forces (meV/Å, ±9) and work on the way back, half of force times distance (meV); atoms in the order of the SMILES, hydrogens last

CC(=O)/C(O)=C\C(=O)CCN

{"atoms": ["C", "C", "O", "C", "O", "C", "C", "O", "C", "C", "N", "H", "H", "H", "H", "H", "H", "H", "H", "H", "H", "H"],
 "positions": [[1.262, 1.174, -1.655], [1.448, 1.891, -0.356], [2.393, 2.624, -0.181], [0.575, 1.659, 0.854], [1.097, 2.259, 1.94], [-0.549, 0.908, 0.995], [-1.333, 0.232, -0.076], [-1.502, 0.702, -1.167], [-1.858, -1.126, 0.333], [-0.741, -2.087, 0.674], [0.195, -2.206, -0.493], [0.365, 1.658, -2.186], [1.022, 0.172, -1.549], [2.129, 1.353, -2.274], [1.875, 2.734, 1.623], [-0.919, 0.772, 1.977], [-2.48, -1.441, -0.55], [-2.483, -1.007, 1.19], [-0.151, -1.752, 1.531], [-1.178, -3.055, 0.932], [-0.278, -2.532, -1.288], [0.949, -2.725, -0.344]],
 "relaxed_positions": [[1.242, 1.209, -1.673], [1.466, 1.879, -0.361], [2.42, 2.616, -0.17], [0.591, 1.65, 0.85], [1.098, 2.248, 1.942], [-0.521, 0.904, 0.979], [-1.307, 0.223, -0.071], [-1.544, 0.711, -1.158], [-1.855, -1.133, 0.321], [-0.729, -2.105, 0.648], [0.193, -2.168, -0.485], [0.375, 1.644, -2.164], [1.034, 0.149, -1.531], [2.133, 1.354, -2.278], [1.899, 2.705, 1.628], [-0.887, 0.782, 1.992], [-2.455, -1.5, -0.512], [-2.506, -1.022, 1.19], [-0.17, -1.739, 1.509], [-1.161, -3.072, 0.923], [-0.279, -2.544, -1.298], [0.964, -2.791, -0.282]],
 "forces": [[-1296.0, 2971.0, -1087.0], [-372.0, -968.0, -362.0], [566.0, 669.0, 201.0], [-494.0, -169.0, 199.0], [-411.0, -201.0, 224.0], [663.0, 432.0, -1191.0], [1014.0, -240.0, 1305.0], [-454.0, 301.0, -930.0], [-294.0, 198.0, -1639.0], [966.0, -731.0, -1053.0], [-3763.0, 3549.0, 920.0], [1245.0, -713.0, 766.0], [-343.0, -1927.0, 310.0], [260.0, -124.0, 38.0], [291.0, 120.0, -151.0], [-236.0, -31.0, 948.0], [558.0, -142.0, 964.0], [-630.0, 40.0, 626.0], [-175.0, 114.0, -134.0], [-28.0, 19.0, 112.0], [-724.0, -490.0, -1109.0], [3658.0, -2676.0, 1043.0]],
 "work": [[75.0], [3.0], [6.0], [-4.0], [1.0], [18.0], [18.0], [7.0], [9.0], [26.0], [75.0], [20.0], [23.0], [0.0], [1.0], [3.0], [29.0], [7.0], [4.0], [-1.0], [9.0], [148.0]]}

Sum of the work: 477 meV. Energy above the relaxed shape: 467 meV

C=CC[C@H]1C=C1[S@](C)=O

{"atoms": ["C", "C", "C", "C", "C", "C", "S", "C", "O", "H", "H", "H", "H", "H", "H", "H", "H", "H", "H"],
 "positions": [[-2.561, 0.323, -0.324], [-1.624, 1.268, -0.381], [-0.547, 1.398, 0.694], [0.938, 1.368, 0.091], [2.052, 0.856, 0.902], [1.549, -0.038, 0.004], [1.922, -1.493, -0.869], [0.204, -2.262, -0.552], [2.819, -2.338, -0.123], [-2.627, -0.305, 0.497], [-3.302, 0.348, -1.031], [-1.483, 1.955, -1.197], [-0.576, 2.414, 1.135], [-0.635, 0.597, 1.524], [1.2, 2.065, -0.666], [2.754, 0.996, 1.699], [0.14, -3.178, -1.048], [-0.544, -1.434, -0.894], [0.168, -2.334, 0.499]],
 "relaxed_positions": [[-2.544, 0.376, -0.305], [-1.556, 1.271, -0.343], [-0.493, 1.411, 0.702], [0.901, 1.298, 0.117], [2.06, 0.769, 0.917], [1.596, -0.035, 0.009], [1.851, -1.509, -0.897], [0.235, -2.212, -0.532], [2.855, -2.327, -0.191], [-2.642, -0.314, 0.524], [-3.283, 0.319, -1.09], [-1.494, 1.95, -1.188], [-0.586, 2.39, 1.182], [-0.626, 0.654, 1.476], [1.117, 2.043, -0.649], [2.791, 0.974, 1.674], [0.191, -3.164, -1.054], [-0.539, -1.536, -0.892], [0.164, -2.361, 0.542]],
 "forces": [[1445.0, 1905.0, -115.0], [1447.0, -466.0, 1441.0], [1256.0, 212.0, -96.0], [-2020.0, -1652.0, 857.0], [-795.0, -2703.0, -1420.0], [1725.0, 2505.0, 2059.0], [-2642.0, -106.0, -838.0], [11.0, 4150.0, -1087.0], [1500.0, -790.0, 992.0], [-148.0, -1181.0, 1328.0], [-1735.0, -431.0, -1639.0], [-423.0, 120.0, -330.0], [-470.0, -504.0, 135.0], [150.0, 1327.0, -1393.0], [-292.0, 764.0, -677.0], [66.0, 176.0, 23.0], [-111.0, -1228.0, -838.0], [1105.0, -1802.0, 406.0], [-68.0, -296.0, 1189.0]],
 "work": [[62.0], [76.0], [35.0], [106.0], [104.0], [49.0], [106.0], [93.0], [-11.0], [24.0], [38.0], [1.0], [12.0], [72.0], [-2.0], [-1.0], [-9.0], [95.0], [30.0]]}

Sum of the work: 880 meV. Energy above the relaxed shape: 907 meV